**Bond strengths, computed (gas phase, 298.15 K, ±0.02 eV)**

**S=CCCCl**

| bond | radicals formed | bond dissociation enthalpy (eV) |
| --- | --- | --- |
| C-C | [CH]=S + [CH2]CCl | 3.622 |
| C-C | [CH2]C=S + [CH2]Cl | 2.943 |
| C-Cl | [CH2]CC=S + chlorine atom ([Cl]) | 3.639 |
| C-H | S=[C]CCCl + hydrogen atom ([H]) | 3.919 |
| C-H | S=C[CH]CCl + hydrogen atom ([H]) | 3.458 |
| C-H | S=CC[CH]Cl + hydrogen atom ([H]) | 4.208 |

**S=CCCc1ccccc1**

| bond | radicals formed | bond dissociation enthalpy (eV) |
| --- | --- | --- |
| C-C | [CH]=S + [CH2]Cc1ccccc1 | 3.700 |
| C-C | [CH2]C=S + benzyl radical ([CH2]c1ccccc1) | 2.503 |
| C-C | [CH2]CC=S + phenyl radical ([c]1ccccc1) | 4.459 |
| C-H | S=[C]CCc1ccccc1 + hydrogen atom ([H]) | 3.923 |
| C-H | S=C[CH]Cc1ccccc1 + hydrogen atom ([H]) | 3.401 |
| C-H | S=CC[CH]c1ccccc1 + hydrogen atom ([H]) | 3.810 |
| C-H | S=CCCc1[c]cccc1 + hydrogen atom ([H]) | 4.875 |
| C-H | S=CCCc1c[c]ccc1 + hydrogen atom ([H]) | 4.885 |
| C-H | S=CCCc1cc[c]cc1 + hydrogen atom ([H]) | 4.899 |

**S=CCS**

| bond | radicals formed | bond dissociation enthalpy (eV) |
| --- | --- | --- |
| C-C | [CH]=S + [CH2]S | 3.422 |
| C-S | [CH2]C=S + sulfanyl radical ([SH]) | 2.391 |
| C-H | S=[C]CS + hydrogen atom ([H]) | 4.054 |
| C-H | S=C[CH]S + hydrogen atom ([H]) | 3.263 |
| S-H | [S]CC=S + hydrogen atom ([H]) | 3.808 |

**S=CCc1ccc(Cl)cc1**

| bond | radicals formed | bond dissociation enthalpy (eV) |
| --- | --- | --- |
| C-C | [CH]=S + [CH2]c1ccc(Cl)cc1 | 3.133 |
| C-C | [CH2]C=S + Clc1cc[c]cc1 | 3.618 |
| C-Cl | S=CCc1cc[c]cc1 + chlorine atom ([Cl]) | 4.205 |
| C-H | S=[C]Cc1ccc(Cl)cc1 + hydrogen atom ([H]) | 4.013 |
| C-H | S=C[CH]c1ccc(Cl)cc1 + hydrogen atom ([H]) | 3.187 |
| C-H | S=CCc1[c]cc(Cl)cc1 + hydrogen atom ([H]) | 4.895 |
| C-H | S=CCc1c[c]c(Cl)cc1 + hydrogen atom ([H]) | 4.966 |

**[SiH3]CC(=S)c1ccco1**

| bond | radicals formed | bond dissociation enthalpy (eV) |
| --- | --- | --- |
| C-Si | [SiH3] + [CH2]C(=S)c1ccco1 | 3.115 |
| C-C | [CH2][SiH3] + S=[C]c1ccco1 | 3.613 |
| C-C | [SiH3]C[C]=S + [c]1ccco1 | 4.751 |
| Si-H | [SiH2]CC(=S)c1ccco1 + hydrogen atom ([H]) | 3.983 |
| C-H | [SiH3][CH]C(=S)c1ccco1 + hydrogen atom ([H]) | 3.750 |
| C-H | [SiH3]CC(=S)c1[c]cco1 + hydrogen atom ([H]) | 5.219 |
| C-H | [SiH3]CC(=S)c1c[c]co1 + hydrogen atom ([H]) | 5.216 |
| C-H | [SiH3]CC(=S)c1cc[c]o1 + hydrogen atom ([H]) | 5.174 |